Heats of reaction, computed (isolated molecules, 298.15 K, ±0.03 eV):

reaction: type, heat of reaction (eV), ΔG (eV), log10 K
- CSCOC(=O)C(O)N(C)C + O (water) = CN(C)C(O)C(=O)O + CSCO: hydrolysis of the C(=O)-O bond, 0.014, -0.033, 0.6
- CSCOC(=O)C(O)N(C)C + ClCl (chlorine) = CSCOC(=O)C(O)(Cl)N(C)C + Cl (hydrogen chloride): chlorination of a saturated carbon, -1.341, -1.279, 21.6
- CSCOC(=O)C(O)N(C)C = CSCOC(=O)C(=O)N(C)C + [H][H] (hydrogen): loss of hydrogen from the alcohol, 0.283, -0.140, 2.4
- CSCOC(=O)C(O)N(C)C + ClCl (chlorine) = CSCOC(=O)C(O)N(C)CCl + Cl (hydrogen chloride): chlorination of a saturated carbon, -1.365, -1.319, 22.3
- CSCOC(=O)C(O)O + OO (hydrogen peroxide) = CS(=O)COC(=O)C(O)O + O (water): oxidation of the sulfur atom with hydrogen peroxide, -2.228, -2.109, 35.7
- CSCOC(=O)C(O)O + ClCl (chlorine) = O=C(OCSCCl)C(O)O + Cl (hydrogen chloride): chlorination of a saturated carbon, -1.143, -1.109, 18.7
- CSCOC(=O)C(O)O + ClCl (chlorine) = CSCOC(=O)C(O)(O)Cl + Cl (hydrogen chloride): chlorination of a saturated carbon, -1.388, -1.349, 22.8
- CSCOC(=O)C(O)O + C (methane) = CC(O)O + CSCOC=O: exchange of groups with methane, 0.208, 0.112, -1.9
- CSCOC(=O)C(O)OC(C)=O = CSCOC(=O)C(=O)OC(C)=O + [H][H] (hydrogen): loss of hydrogen from the alcohol, 0.837, 0.449, -7.6
- CSCOC(=O)C(O)OC(C)=O + OO (hydrogen peroxide) = CC(=O)OC(O)C(=O)OCS(C)=O + O (water): oxidation of the sulfur atom with hydrogen peroxide, -2.075, -1.967, 33.2
- CSCOC(=O)C(O)OC(C)=O + O (water) = CC(=O)O (acetic acid) + CSCOC(=O)C(O)O: hydrolysis of the C(=O)-O bond, 0.047, -0.036, 0.6
- CSCOC(=O)C(O)OC(C)=O + ClCl (chlorine) = CSC(Cl)OC(=O)C(O)OC(C)=O + Cl (hydrogen chloride): chlorination of a saturated carbon, -1.165, -1.130, 19.1
- CSCOC(=O)C(O)SC + C (methane) = CSC(C)O + CSCOC=O: exchange of groups with methane, 0.299, 0.179, -3.0
- CSCOC(=O)C(O)SC + OO (hydrogen peroxide) = CSC(O)C(=O)OCS(C)=O + O (water): oxidation of the sulfur atom with hydrogen peroxide, -2.168, -2.089, 35.3
- CSCOC(=O)C(O)SC = CSCOC(=O)C(=O)SC + [H][H] (hydrogen): loss of hydrogen from the alcohol, 0.572, 0.190, -3.2
- CSCOC(=O)C(O)SC + C (methane) = CSCO + CSCOC(C)=O: exchange of groups with methane, 0.126, -0.018, 0.3
- CSCOC(=O)C(O)c1ccccc1 + ClCl (chlorine) = O=C(OCSCCl)C(O)c1ccccc1 + Cl (hydrogen chloride): chlorination of a saturated carbon, -1.213, -1.171, 19.8
- CSCOC(=O)C(O)c1ccccc1 + OO (hydrogen peroxide) = CS(=O)COC(=O)C(O)c1ccccc1 + O (water): oxidation of the sulfur atom with hydrogen peroxide, -2.113, -2.061, 34.8
- CSCOC(=O)C(O)c1ccccc1 + ClCl (chlorine) = CSCOC(=O)C(O)c1ccc(Cl)cc1 + Cl (hydrogen chloride): chlorination of the aromatic ring, -1.273, -1.245, 21.0
- CSCOC(=O)C(O)c1ccccc1 + ClCl (chlorine) = CSCOC(=O)C(O)(Cl)c1ccccc1 + Cl (hydrogen chloride): chlorination of a saturated carbon, -1.296, -1.265, 21.4